# Electron affinities of radicals (calculated, isolated molecules, 298.15 K, ±0.6 kcal/mol)

radical: anion, electron affinity (kcal/mol)
COC(=O)[C]1CC(Cc2ccccc2)CCC1=O: COC(=O)[C-]1CC(Cc2ccccc2)CCC1=O, 58.8
COC(=O)C1CC(Cc2ccccc2)C[CH]C1=O: COC(=O)C1CC(Cc2ccccc2)C[CH-]C1=O, 45.2
[CH2]C(=O)NCC=Cc1ccccc1: [CH2-]C(=O)NCC=Cc1ccccc1, 39.5
CC(=O)[N]CC=Cc1ccccc1: CC(=O)[N-]CC=Cc1ccccc1, 66.9